Computed conformers (gas phase, atoms numbered as in the SMILES, hydrogens last, machine-learned potential, ±0.1 kcal/mol):

**O=[N+]([O-])/C=C/c1cccs1**

| conformer | shape | energy above the lowest (kcal/mol) |
| --- | --- | --- |
| 1 | O1-N2-C4-C5 180°; C4-C5-C6-C7 180° | 0.00 |
| 2 | O1-N2-C4-C5 -180°; C4-C5-C6-C7 0° | 1.06 |

**C#CCCC(=C=O)C(=C)C**

| conformer | shape | energy above the lowest (kcal/mol) |
| --- | --- | --- |
| 1 | C2-C3-C4-C5 66°; C3-C4-C5-C6 -101°; C4-C5-C8-C9 4° | 0.00 |
| 2 | C2-C3-C4-C5 -175°; C3-C4-C5-C6 -105°; C4-C5-C8-C9 3° | 0.23 |
| 3 | C2-C3-C4-C5 -180°; C3-C4-C5-C6 -1°; C4-C5-C8-C9 1° | 0.70 |
| 4 | C2-C3-C4-C5 -176°; C3-C4-C5-C6 -113°; C4-C5-C8-C9 -145° | 2.74 |

**CC[C@H]1CCC[C@@H](SC)O1**

| conformer | shape | energy above the lowest (kcal/mol) |
| --- | --- | --- |
| 1 | C1-C2-C3-C4 177°; C6-C7-S8-C9 -175°; C2 on C3 equatorial; S8 on C7 equatorial | 0.00 |
| 2 | C1-C2-C3-C4 65°; C6-C7-S8-C9 -175°; C2 on C3 equatorial; S8 on C7 equatorial | 0.65 |
| 3 | C1-C2-C3-C4 176°; C6-C7-S8-C9 62°; C2 on C3 equatorial; S8 on C7 equatorial | 0.94 |
| 4 | C1-C2-C3-C4 64°; C6-C7-S8-C9 62°; C2 on C3 equatorial; S8 on C7 equatorial | 1.56 |
| 5 | C1-C2-C3-C4 -61°; C6-C7-S8-C9 63°; C2 on C3 equatorial; S8 on C7 equatorial | 1.82 |

**CON1C[C@H](OC(C)=O)CC1=O**

| conformer | shape | energy above the lowest (kcal/mol) |
| --- | --- | --- |
| 1 | C1-O2-N3-C4 128°; C4-C5-O6-C7 79°; C5-O6-C7-C8 179° | 0.00 |
| 2 | C1-O2-N3-C4 129°; C4-C5-O6-C7 168°; C5-O6-C7-C8 180° | 0.26 |
| 3 | C1-O2-N3-C4 -130°; C4-C5-O6-C7 73°; C5-O6-C7-C8 179° | 0.42 |
| 4 | C1-O2-N3-C4 -133°; C4-C5-O6-C7 170°; C5-O6-C7-C8 -180° | 0.62 |
| 5 | C1-O2-N3-C4 -112°; C4-C5-O6-C7 76°; C5-O6-C7-C8 180° | 1.03 |

**FC(F)(F)C[SiH2]c1ccncc1**

| conformer | shape | energy above the lowest (kcal/mol) |
| --- | --- | --- |
| 1 | F1-C2-C5-Si6 60°; C2-C5-Si6-C7 74°; C5-Si6-C7-C8 -82° | 0.00 |
| 2 | F1-C2-C5-Si6 -60°; C2-C5-Si6-C7 -180°; C5-Si6-C7-C8 -89° | 0.02 |
| 3 | F1-C2-C5-Si6 179°; C2-C5-Si6-C7 65°; C5-Si6-C7-C8 -104° | 0.05 |

**CC(C)[C@]1(F)CCC[C@@H](C#N)C1**

| conformer | shape | energy above the lowest (kcal/mol) |
| --- | --- | --- |
| 1 | C1-C2-C4-F5 -57°; C2 on C4 equatorial; F5 on C4 axial; C10 on C9 axial | 0.00 |
| 2 | C1-C2-C4-F5 -64° | 2.98 |
| 3 | C1-C2-C4-F5 -64° | 3.55 |
| 4 | C1-C2-C4-F5 -174° | 3.84 |